# Effects of one substituent (calculated, gas phase, 298.15 K, from a machine-learned potential, ±0.02 eV)

## Bond dissociation enthalpy

{"substituent": "methoxycarbonyl", "molecule": "COC(=O)CNCBr", "product": "[CH2]C(=O)OC + [NH]CBr", "bond_dissociation_enthalpy_ev": 3.633}
{"substituent": "methyl", "molecule": "CCNCBr", "product": "[CH2]C + [NH]CBr", "bond_dissociation_enthalpy_ev": 3.810}
{"substituent": "benzyl", "molecule": "BrCNCCc1ccccc1", "product": "[NH]CBr + [CH2]Cc1ccccc1", "bond_dissociation_enthalpy_ev": 3.884}
{"substituent": "methylsulfonyl", "molecule": "CS(=O)(=O)CNCBr", "product": "[CH2]S(C)(=O)=O + [NH]CBr", "bond_dissociation_enthalpy_ev": 3.879}
{"substituent": "cyano", "molecule": "N#CCNCBr", "product": "[CH2]C#N + [NH]CBr", "bond_dissociation_enthalpy_ev": 3.359}
{"substituent": "trifluoromethyl", "molecule": "FC(F)(F)CNCBr", "product": "[CH2]C(F)(F)F + [NH]CBr", "bond_dissociation_enthalpy_ev": 3.835}
{"substituent": "dimethylamino", "molecule": "CN(C)CNCBr", "product": "[CH2]N(C)C + [NH]CBr", "bond_dissociation_enthalpy_ev": 3.562}
{"substituent": "formyl", "molecule": "O=CCNCBr", "product": "[CH2]C=O + [NH]CBr", "bond_dissociation_enthalpy_ev": 3.502}
{"substituent": "acetyl", "molecule": "CC(=O)CNCBr", "product": "[CH2]C(C)=O + [NH]CBr", "bond_dissociation_enthalpy_ev": 3.592}
{"substituent": "aminomethyl", "molecule": "NCCNCBr", "product": "[CH2]CN + [NH]CBr", "bond_dissociation_enthalpy_ev": 3.914}
{"substituent": "phenyl", "molecule": "BrCNCc1ccccc1", "product": "[NH]CBr + [CH2]c1ccccc1", "bond_dissociation_enthalpy_ev": 3.306}
{"substituent": "mercapto", "molecule": "SCNCBr", "product": "[CH2]S + [NH]CBr", "bond_dissociation_enthalpy_ev": 3.536}
{"substituent": "carboxy", "molecule": "O=C(O)CNCBr", "product": "[CH2]C(=O)O + [NH]CBr", "bond_dissociation_enthalpy_ev": 3.618}
{"substituent": "hydroxymethyl", "molecule": "OCCNCBr", "product": "[CH2]CO + [NH]CBr", "bond_dissociation_enthalpy_ev": 3.867}
{"substituent": "amino", "molecule": "NCNCBr", "product": "[CH2]N + [NH]CBr", "bond_dissociation_enthalpy_ev": 3.624}
{"substituent": "fluoro", "molecule": "FCNCBr", "product": "[CH2]F + [NH]CBr", "bond_dissociation_enthalpy_ev": 4.014}
{"substituent": "acetamido", "molecule": "CC(=O)NCNCBr", "product": "[CH2]NC(C)=O + [NH]CBr", "bond_dissociation_enthalpy_ev": 3.703}
{"substituent": "bromo", "molecule": "BrCNCBr", "product": "[CH2]Br + [NH]CBr", "bond_dissociation_enthalpy_ev": 3.765}
{"substituent": "methylthio", "molecule": "CSCNCBr", "product": "[CH2]SC + [NH]CBr", "bond_dissociation_enthalpy_ev": 3.506}
{"substituent": "ethynyl", "molecule": "C#CCNCBr", "product": "C#C[CH2] + [NH]CBr", "bond_dissociation_enthalpy_ev": 3.240}
{"substituent": "cyclopropyl", "molecule": "BrCNCC1CC1", "product": "[NH]CBr + [CH2]C1CC1", "bond_dissociation_enthalpy_ev": 3.732}
{"substituent": "vinyl", "molecule": "C=CCNCBr", "product": "[CH2]C=C + [NH]CBr", "bond_dissociation_enthalpy_ev": 3.191}
{"substituent": "nitro", "molecule": "O=[N+]([O-])CNCBr", "product": "[CH2][N+](=O)[O-] + [NH]CBr", "bond_dissociation_enthalpy_ev": 3.775}
{"substituent": "acetoxy", "molecule": "CC(=O)OCNCBr", "product": "[CH2]OC(C)=O + [NH]CBr", "bond_dissociation_enthalpy_ev": 3.968}
{"substituent": "chloro", "molecule": "ClCNCBr", "product": "[CH2]Cl + [NH]CBr", "bond_dissociation_enthalpy_ev": 3.724}
{"substituent": "hydroxy", "molecule": "OCNCBr", "product": "[CH2]O + [NH]CBr", "bond_dissociation_enthalpy_ev": 3.904}
{"substituent": "ethyl", "molecule": "CCCNCBr", "product": "[CH2]CC + [NH]CBr", "bond_dissociation_enthalpy_ev": 3.815}
{"substituent": "tert-butyl", "molecule": "CC(C)(C)CNCBr", "product": "[CH2]C(C)(C)C + [NH]CBr", "bond_dissociation_enthalpy_ev": 3.849}
{"substituent": "H", "molecule": "CNCBr", "product": "[CH3] + [NH]CBr", "bond_dissociation_enthalpy_ev": 3.772}
{"substituent": "carbamoyl", "molecule": "NC(=O)CNCBr", "product": "[CH2]C(N)=O + [NH]CBr", "bond_dissociation_enthalpy_ev": 3.661}
{"substituent": "isopropyl", "molecule": "CC(C)CNCBr", "product": "[CH2]C(C)C + [NH]CBr", "bond_dissociation_enthalpy_ev": 3.834}
{"substituent": "methoxy", "molecule": "COCNCBr", "product": "[CH2]OC + [NH]CBr", "bond_dissociation_enthalpy_ev": 3.801}

{"substituent": "hydroxy", "molecule": "CN(C=O)CO", "product": "C[N]C=O + [CH2]O", "bond_dissociation_enthalpy_ev": 4.104}
{"substituent": "trifluoromethyl", "molecule": "CN(C=O)CC(F)(F)F", "product": "C[N]C=O + [CH2]C(F)(F)F", "bond_dissociation_enthalpy_ev": 4.055}
{"substituent": "H", "molecule": "CN(C)C=O", "product": "[CH3] + C[N]C=O", "bond_dissociation_enthalpy_ev": 4.010}
{"substituent": "silyl", "molecule": "CN(C=O)C[SiH3]", "product": "C[N]C=O + [CH2][SiH3]", "bond_dissociation_enthalpy_ev": 3.808}
{"substituent": "chloro", "molecule": "CN(C=O)CCl", "product": "C[N]C=O + [CH2]Cl", "bond_dissociation_enthalpy_ev": 4.023}
{"substituent": "carbamoyl", "molecule": "CN(C=O)CC(N)=O", "product": "C[N]C=O + [CH2]C(N)=O", "bond_dissociation_enthalpy_ev": 3.977}
{"substituent": "allyl", "molecule": "C=CCCN(C)C=O", "product": "[CH2]CC=C + C[N]C=O", "bond_dissociation_enthalpy_ev": 4.079}
{"substituent": "methylsulfonyl", "molecule": "CN(C=O)CS(C)(=O)=O", "product": "C[N]C=O + [CH2]S(C)(=O)=O", "bond_dissociation_enthalpy_ev": 4.194}
{"substituent": "amino", "molecule": "CN(C=O)CN", "product": "C[N]C=O + [CH2]N", "bond_dissociation_enthalpy_ev": 3.858}
{"substituent": "cyano", "molecule": "CN(C=O)CC#N", "product": "C[N]C=O + [CH2]C#N", "bond_dissociation_enthalpy_ev": 3.600}
{"substituent": "fluoromethyl", "molecule": "CN(C=O)CCF", "product": "C[N]C=O + [CH2]CF", "bond_dissociation_enthalpy_ev": 4.092}
{"substituent": "dimethylamino", "molecule": "CN(C)CN(C)C=O", "product": "[CH2]N(C)C + C[N]C=O", "bond_dissociation_enthalpy_ev": 3.818}
{"substituent": "formyl", "molecule": "CN(C=O)CC=O", "product": "C[N]C=O + [CH2]C=O", "bond_dissociation_enthalpy_ev": 3.708}
{"substituent": "4-aminophenyl", "molecule": "CN(C=O)Cc1ccc(N)cc1", "product": "C[N]C=O + [CH2]c1ccc(N)cc1", "bond_dissociation_enthalpy_ev": 3.520}
{"substituent": "propynyl", "molecule": "CC#CCN(C)C=O", "product": "[CH2]C#CC + C[N]C=O", "bond_dissociation_enthalpy_ev": 3.478}
{"substituent": "methoxymethyl", "molecule": "COCCN(C)C=O", "product": "[CH2]COC + C[N]C=O", "bond_dissociation_enthalpy_ev": 4.114}
{"substituent": "4-(trifluoromethyl)phenyl", "molecule": "CN(C=O)Cc1ccc(C(F)(F)F)cc1", "product": "C[N]C=O + [CH2]c1ccc(C(F)(F)F)cc1", "bond_dissociation_enthalpy_ev": 3.533}
{"substituent": "isopropenyl", "molecule": "C=C(C)CN(C)C=O", "product": "[CH2]C(=C)C + C[N]C=O", "bond_dissociation_enthalpy_ev": 3.514}
{"substituent": "fluoro", "molecule": "CN(C=O)CF", "product": "C[N]C=O + [CH2]F", "bond_dissociation_enthalpy_ev": 4.289}
{"substituent": "benzyl", "molecule": "CN(C=O)CCc1ccccc1", "product": "C[N]C=O + [CH2]Cc1ccccc1", "bond_dissociation_enthalpy_ev": 4.128}
{"substituent": "acetamido", "molecule": "CC(=O)NCN(C)C=O", "product": "[CH2]NC(C)=O + C[N]C=O", "bond_dissociation_enthalpy_ev": 3.936}
{"substituent": "4-chlorophenyl", "molecule": "CN(C=O)Cc1ccc(Cl)cc1", "product": "C[N]C=O + [CH2]c1ccc(Cl)cc1", "bond_dissociation_enthalpy_ev": 3.529}
{"substituent": "carboxymethyl", "molecule": "CN(C=O)CCC(=O)O", "product": "C[N]C=O + [CH2]CC(=O)O", "bond_dissociation_enthalpy_ev": 4.093}
{"substituent": "acetoxy", "molecule": "CC(=O)OCN(C)C=O", "product": "[CH2]OC(C)=O + C[N]C=O", "bond_dissociation_enthalpy_ev": 4.148}
{"substituent": "4-pyridyl", "molecule": "CN(C=O)Cc1ccncc1", "product": "C[N]C=O + [CH2]c1ccncc1", "bond_dissociation_enthalpy_ev": 3.559}
{"substituent": "methyl", "molecule": "CCN(C)C=O", "product": "[CH2]C + C[N]C=O", "bond_dissociation_enthalpy_ev": 4.030}
{"substituent": "tert-butyl", "molecule": "CN(C=O)CC(C)(C)C", "product": "C[N]C=O + [CH2]C(C)(C)C", "bond_dissociation_enthalpy_ev": 4.062}
{"substituent": "2-furyl", "molecule": "CN(C=O)Cc1ccco1", "product": "C[N]C=O + [CH2]c1ccco1", "bond_dissociation_enthalpy_ev": 3.357}
{"substituent": "2-oxopropyl", "molecule": "CC(=O)CCN(C)C=O", "product": "[CH2]CC(C)=O + C[N]C=O", "bond_dissociation_enthalpy_ev": 4.111}
{"substituent": "difluoromethyl", "molecule": "CN(C=O)CC(F)F", "product": "C[N]C=O + [CH2]C(F)F", "bond_dissociation_enthalpy_ev": 4.112}
{"substituent": "methylsulfinyl", "molecule": "CN(C=O)CS(C)=O", "product": "C[N]C=O + [CH2]S(C)=O", "bond_dissociation_enthalpy_ev": 4.083}
{"substituent": "hydroxymethyl", "molecule": "CN(C=O)CCO", "product": "C[N]C=O + [CH2]CO", "bond_dissociation_enthalpy_ev": 4.118}
{"substituent": "carboxy", "molecule": "CN(C=O)CC(=O)O", "product": "C[N]C=O + [CH2]C(=O)O", "bond_dissociation_enthalpy_ev": 3.838}
{"substituent": "oxiranyl", "molecule": "CN(C=O)CC1CO1", "product": "C[N]C=O + [CH2]C1CO1", "bond_dissociation_enthalpy_ev": 3.973}
{"substituent": "cyclopropyl", "molecule": "CN(C=O)CC1CC1", "product": "C[N]C=O + [CH2]C1CC1", "bond_dissociation_enthalpy_ev": 3.945}
{"substituent": "trimethylsilyl", "molecule": "CN(C=O)C[Si](C)(C)C", "product": "C[N]C=O + [CH2][Si](C)(C)C", "bond_dissociation_enthalpy_ev": 3.863}
{"substituent": "ethyl", "molecule": "CCCN(C)C=O", "product": "[CH2]CC + C[N]C=O", "bond_dissociation_enthalpy_ev": 4.056}
{"substituent": "isopropyl", "molecule": "CC(C)CN(C)C=O", "product": "[CH2]C(C)C + C[N]C=O", "bond_dissociation_enthalpy_ev": 4.079}
{"substituent": "bromo", "molecule": "CN(C=O)CBr", "product": "C[N]C=O + [CH2]Br", "bond_dissociation_enthalpy_ev": 4.079}
{"substituent": "dimethylphosphino", "molecule": "CN(C=O)CP(C)C", "product": "C[N]C=O + [CH2]P(C)C", "bond_dissociation_enthalpy_ev": 3.806}

## Proton affinity

{"substituent": "acetoxy", "molecule": "C#CCOC(=O)C(N)OC(C)=O", "product": "C#CCOC(=O)C([NH3+])OC(C)=O", "proton_affinity_ev": 9.313}
{"substituent": "amino", "molecule": "C#CCOC(=O)C(N)N", "product": "C#CCOC(=O)C(N)[NH3+]", "proton_affinity_ev": 9.525}
{"substituent": "hydroxy", "molecule": "C#CCOC(=O)C(N)O", "product": "C#CCOC(=O)C([NH3+])O", "proton_affinity_ev": 9.183}
{"substituent": "isopropyl", "molecule": "C#CCOC(=O)C(N)C(C)C", "product": "C#CCOC(=O)C([NH3+])C(C)C", "proton_affinity_ev": 9.630}
{"substituent": "methoxy", "molecule": "C#CCOC(=O)C(N)OC", "product": "C#CCOC(=O)C([NH3+])OC", "proton_affinity_ev": 9.320}
{"substituent": "dimethylamino", "molecule": "C#CCOC(=O)C(N)N(C)C", "product": "C#CCOC(=O)C([NH3+])N(C)C", "proton_affinity_ev": 9.618}
{"substituent": "aminomethyl", "molecule": "C#CCOC(=O)C(N)CN", "product": "C#CCOC(=O)C([NH3+])CN", "proton_affinity_ev": 9.841}
{"substituent": "ethyl", "molecule": "C#CCOC(=O)C(N)CC", "product": "C#CCOC(=O)C([NH3+])CC", "proton_affinity_ev": 9.563}
{"substituent": "methylsulfonyl", "molecule": "C#CCOC(=O)C(N)S(C)(=O)=O", "product": "C#CCOC(=O)C([NH3+])S(C)(=O)=O", "proton_affinity_ev": 9.096}
{"substituent": "methoxycarbonyl", "molecule": "C#CCOC(=O)C(N)C(=O)OC", "product": "C#CCOC(=O)C([NH3+])C(=O)OC", "proton_affinity_ev": 9.553}
{"substituent": "acetyl", "molecule": "C#CCOC(=O)C(N)C(C)=O", "product": "C#CCOC(=O)C([NH3+])C(C)=O", "proton_affinity_ev": 9.587}
{"substituent": "hydroxymethyl", "molecule": "C#CCOC(=O)C(N)CO", "product": "C#CCOC(=O)C([NH3+])CO", "proton_affinity_ev": 9.580}
{"substituent": "fluoro", "molecule": "C#CCOC(=O)C(N)F", "product": "C#CCOC(=O)C([NH3+])F", "proton_affinity_ev": 8.764}
{"substituent": "ethynyl", "molecule": "C#CCOC(=O)C(N)C#C", "product": "C#CCOC(=O)C([NH3+])C#C", "proton_affinity_ev": 9.341}
{"substituent": "cyano", "molecule": "C#CCOC(=O)C(N)C#N", "product": "C#CCOC(=O)C([NH3+])C#N", "proton_affinity_ev": 8.791}
{"substituent": "H", "molecule": "C#CCOC(=O)CN", "product": "C#CCOC(=O)C[NH3+]", "proton_affinity_ev": 9.343}
{"substituent": "carboxy", "molecule": "C#CCOC(=O)C(N)C(=O)O", "product": "C#CCOC(=O)C([NH3+])C(=O)O", "proton_affinity_ev": 9.365}
{"substituent": "acetamido", "molecule": "C#CCOC(=O)C(N)NC(C)=O", "product": "C#CCOC(=O)C([NH3+])NC(C)=O", "proton_affinity_ev": 9.681}
{"substituent": "carbamoyl", "molecule": "C#CCOC(=O)C(N)C(N)=O", "product": "C#CCOC(=O)C([NH3+])C(N)=O", "proton_affinity_ev": 9.642}
{"substituent": "methyl", "molecule": "C#CCOC(=O)C(C)N", "product": "C#CCOC(=O)C(C)[NH3+]", "proton_affinity_ev": 9.492}
{"substituent": "mercapto", "molecule": "C#CCOC(=O)C(N)S", "product": "C#CCOC(=O)C([NH3+])S", "proton_affinity_ev": 9.227}
{"substituent": "nitro", "molecule": "C#CCOC(=O)C(N)[N+](=O)[O-]", "product": "C#CCOC(=O)C([NH3+])[N+](=O)[O-]", "proton_affinity_ev": 8.676}
{"substituent": "trifluoromethyl", "molecule": "C#CCOC(=O)C(N)C(F)(F)F", "product": "C#CCOC(=O)C([NH3+])C(F)(F)F", "proton_affinity_ev": 8.939}
{"substituent": "benzyl", "molecule": "C#CCOC(=O)C(N)Cc1ccccc1", "product": "C#CCOC(=O)C([NH3+])Cc1ccccc1", "proton_affinity_ev": 9.736}
{"substituent": "methylthio", "molecule": "C#CCOC(=O)C(N)SC", "product": "C#CCOC(=O)C([NH3+])SC", "proton_affinity_ev": 9.388}
{"substituent": "chloro", "molecule": "C#CCOC(=O)C(N)Cl", "product": "C#CCOC(=O)C([NH3+])Cl", "proton_affinity_ev": 8.866}
{"substituent": "vinyl", "molecule": "C#CCOC(=O)C(N)C=C", "product": "C#CCOC(=O)C([NH3+])C=C", "proton_affinity_ev": 9.477}
{"substituent": "tert-butyl", "molecule": "C#CCOC(=O)C(N)C(C)(C)C", "product": "C#CCOC(=O)C([NH3+])C(C)(C)C", "proton_affinity_ev": 9.633}
{"substituent": "bromo", "molecule": "C#CCOC(=O)C(N)Br", "product": "C#CCOC(=O)C([NH3+])Br", "proton_affinity_ev": 8.867}
{"substituent": "phenyl", "molecule": "C#CCOC(=O)C(N)c1ccccc1", "product": "C#CCOC(=O)C([NH3+])c1ccccc1", "proton_affinity_ev": 9.648}
{"substituent": "cyclopropyl", "molecule": "C#CCOC(=O)C(N)C1CC1", "product": "C#CCOC(=O)C([NH3+])C1CC1", "proton_affinity_ev": 9.626}
{"substituent": "formyl", "molecule": "C#CCOC(=O)C(N)C=O", "product": "C#CCOC(=O)C([NH3+])C=O", "proton_affinity_ev": 9.376}